Computed heats of reaction (gas phase, 298.15 K, ±1.8 to 4 kJ/mol)

| reaction | reaction enthalpy (kJ/mol) |
| --- | --- |
| CC(=O)OCBN(C)C + ClCl = CN(C)BCOC(=O)CCl + Cl | -95.6 |
| CC(=O)OCBN(C)C + ClCl = CC(=O)OC(Cl)BN(C)C + Cl | -125.0 |
| CC(=O)OCBN(C)C + C = CC + CN(C)BCOC=O | 42.6 |
| CC(=O)OCBN(C)C + O = CC(=O)O + CN(C)BCO | 25.7 |
| CC(C)(C)BCC(=O)O + CN = CNC(=O)CBC(C)(C)C + O | -23.2 |
| CC(C)(C)BCC(=O)O + ClCl = CC(C)(BCC(=O)O)CCl + Cl | -124.6 |
| CC(C)(C)BCC(=O)O = CBC(C)(C)C + O=C=O | -27.5 |
| CC(C)(C)BCC(=O)O + C = CCBC(C)(C)C + O=CO | 51.8 |
| CC(C)(C)BCC(C)(C)C + C = CBC(C)(C)C + CC(C)(C)C | 2.2 |
| CC(C)(C)BCC(C)(C)C + ClCl = CC(C)(C)BCC(C)(C)CCl + Cl | -133.9 |
| CC(C)(C)BCC(C)(C)C + C = CC + CC(C)BCC(C)(C)C | 18.1 |
| CC(C)(C)BCC(C)(C)C + ClCl = CC(C)(C)CBC(C)(C)CCl + Cl | -127.5 |
| CC(C)(C)CBBr + C = CBBr + CC(C)(C)C | -0.4 |
| CC(C)(C)CBBr + ClCl = CC(C)(CCl)CBBr + Cl | -120.3 |
| CC(C)(C)CBBr + ClCl = CC(C)(C)C(Cl)BBr + Cl | -120.1 |
| CC(C)(C)CBBr + C = CC(C)C + CCBBr | 19.1 |
| CC(C)(C)CBc1ccc(F)cc1 + ClCl = CC(C)(CCl)CBc1ccc(F)cc1 + Cl | -122.8 |
| CC(C)(C)CBc1ccc(F)cc1 + O[N+](=O)[O-] = CC(C)(C)CBc1ccc(F)c([N+](=O)[O-])c1 + O | -95.9 |
| CC(C)(C)CBc1ccc(F)cc1 + C = CBc1ccc(F)cc1 + CC(C)(C)C | -0.5 |
| CC(C)(C)CBc1ccc(F)cc1 + ClCl = CC(C)(C)CBc1ccc(F)cc1Cl + Cl | -114.3 |
| CC(C)(C)CBc1ccncc1 + ClCl = CC(C)(CCl)CBc1ccncc1 + Cl | -122.3 |
| CC(C)(C)CBc1ccncc1 + ClCl = CC(C)(C)CBc1ccncc1Cl + Cl | -115.7 |
| CC(C)(C)CBc1ccncc1 + O[N+](=O)[O-] = CC(C)(C)CBc1ccnc([N+](=O)[O-])c1 + O | -120.3 |
| CC(C)(C)CBc1ccncc1 + ClCl = CC(C)(C)CBc1ccnc(Cl)c1 + Cl | -129.0 |
| CC(C)BCC(N)=O + O = CC(C)BCC(=O)O + N | 4.7 |
| CC(C)BCC(N)=O + C = CCBC(C)C + NC=O | 48.7 |
| CC(C)BCC(N)=O + ClCl = CC(C)BC(Cl)C(N)=O + Cl | -117.5 |
| CC(C)BCC(N)=O + ClCl = CC(C)(Cl)BCC(N)=O + Cl | -149.6 |
| CC(C)BCC1CCC1 + ClCl = CC(C)BCC1CCC1Cl + Cl | -145.3 |
| CC(C)BCC1CCC1 + C = CBC(C)C + CC1CCC1 | 4.4 |
| CC(C)BCC1CCC1 + [H][H] = CCCCCBC(C)C | -138.9 |
| CC(C)BCC1CCC1 + ClCl = CC(BCC1CCC1)CCl + Cl | -124.0 |
| CC(C)CBS + C = CC + CCCBS | 17.0 |
| CC(C)CBS + ClCl = CC(CCl)CBS + Cl | -121.5 |
| CC(C)CBS + ClCl = CC(C)C(Cl)BS + Cl | -123.0 |
| CCBCCc1ccccc1 + ClCl = CC(Cl)BCCc1ccccc1 + Cl | -134.3 |
| CCBCCc1ccccc1 + ClCl = CCBCCc1cccc(Cl)c1 + Cl | -124.3 |
| CCBCCc1ccccc1 + C = CCBCC + Cc1ccccc1 | 13.8 |
| CCBCCc1ccccc1 + O[N+](=O)[O-] = CCBCCc1ccc([N+](=O)[O-])cc1 + O | -130.5 |
| CCBCN + C = CBCN + CC | 0.9 |
| CCBCN + ClCl = NCBCCCl + Cl | -123.3 |
| CCBCN + ClCl = CC(Cl)BCN + Cl | -125.0 |